# Geometry and vibrations of FC(F)\C=C/C=C/C=C/[C@H]1CO1, C9H10F2O, calculated (isolated molecules, Å, at the energy minimum)

Vibrational wavenumbers, cm⁻¹: 24, 38, 52, 79, 113, 133, 212, 219, 247, 302, 329, 421, 437, 468, 538, 552, 565, 678, 778, 822, 850, 865, 893, 952, 959, 994, 1017, 1023, 1084, 1096, 1130, 1140, 1156, 1162, 1175, 1206, 1239, 1263, 1277, 1310, 1324, 1334, 1371, 1384, 1429, 1473, 1528, 1642, 1694, 1702, 3110, 3125, 3140, 3143, 3150, 3157, 3159, 3174, 3194, 3206
Zero-point energy: 4.664 eV
Entropy at 298.15 K (vibrations below 60 cm^-1 counted as 60): 467.4 J/(mol K)
Rotational constants (GHz): 3.515, 0.209, 0.207

22
FC(F)\C=C/C=C/C=C/[C@H]1CO1
C 0.63 -0.50 -1.07
H -0.47 -1.18 -2.79
H 3.20 -0.73 -1.93
F 3.56 -0.22 -3.82
C 0.54 -1.00 -2.42
H 1.36 -1.65 -4.25
C -1.48 1.06 3.12
H -1.45 -0.45 -0.75
H 0.55 0.44 1.46
F 3.65 -2.27 -3.10
O -2.46 0.53 4.03
C -0.47 -0.26 -0.32
C 1.56 -1.27 -3.26
H -2.51 0.32 1.34
C 2.99 -1.09 -2.94
C -2.57 1.89 3.63
C -1.53 0.51 1.75
H 1.60 -0.30 -0.64
H -3.42 2.11 2.98
H -2.36 2.62 4.40
C -0.43 0.25 1.03
H -0.50 1.19 3.55